# Calculated electron affinities of radicals (gas phase, 298.15 K, from a machine-learned potential, ±0.5 kcal/mol)

radical,anion,electron affinity (kcal/mol)
C#CC(C)CNC([CH2])=O,C#CC(C)CNC([CH2-])=O,37.6
CC[C](Cl)C#N,CC[C-](Cl)C#N,40.3
C#CCC=C[CH]C(=O)O,C#CCC=C[CH-]C(=O)O,43.9
C=C[C]1CC(N)OC1=O,C=C[C-]1CC(N)OC1=O,44.2
[CH2]S(=O)[SiH2]CCF,[CH2-]S(=O)[SiH2]CCF,49.7
O=C(O)[CH]SCF,O=C(O)[CH-]SCF,51.0
NCC(C[O])CO,NCC(C[O-])CO,58.6
C#CC(C)C[N]C(C)=O,C#CC(C)C[N-]C(C)=O,65.5
[C]#CC(C)CNC(C)=O,[C-]#CC(C)CNC(C)=O,78.4
C#CCC=CCC([O])=O,C#CCC=CCC(=O)[O-],81.7
[C]#CCC=CCC(=O)O,[C-]#CCC=CCC(=O)O,86.9
[O]C(=O)CSCF,O=C([O-])CSCF,88.8